Conformers of CC(=O)O[C@H]1C(=O)NC(=O)[C@@H]1S(C)(=O)=O (computed, gas phase, atoms numbered as in the SMILES, hydrogens last, from a machine-learned potential, ±0.1 kcal/mol):

conformer	shape	energy above the lowest (kcal/mol)
1	C1-C2-O4-C5 176°; C2-O4-C5-C6 -54°; C9-C11-S12-C13 65°	0.00
2	C1-C2-O4-C5 -180°; C2-O4-C5-C6 101°; C9-C11-S12-C13 66°	2.30
3	C1-C2-O4-C5 178°; C2-O4-C5-C6 -53°; C9-C11-S12-C13 -34°	3.99
4	C1-C2-O4-C5 -178°; C2-O4-C5-C6 167°; C9-C11-S12-C13 171°	4.19
5	C1-C2-O4-C5 177°; C2-O4-C5-C6 105°; C9-C11-S12-C13 -42°	5.11